Spider of single atoms of C and F, C17F22, computed:

Start (Å):
C 1.47 0.05 -0.08
F 0.81 1.13 -0.08
C -0.35 1.22 -0.08
C -1.12 0.70 0.08
F -1.05 -0.61 0.05
F -0.32 -1.29 0.10
F 0.97 -1.15 0.08
C 2.43 1.02 0.67
C 3.54 1.47 1.14
F 4.24 1.78 0.09
C 5.19 2.19 -0.84
F 1.10 2.41 0.64
C 1.33 3.59 1.05
F 1.73 4.34 0.16
F 2.05 5.14 -1.01
F -1.06 2.37 0.60
C -1.45 3.53 1.05
C -1.85 4.25 0.09
F -2.11 5.12 -0.85
C -2.50 1.01 0.56
C -3.47 1.55 1.10
F -4.27 1.73 0.07
F -5.14 2.11 -0.85
C -2.48 -0.91 0.54
C -3.50 -1.61 1.05
C -4.39 -1.81 0.10
F -5.17 -2.13 -0.98
C -1.12 -2.49 0.61
F -1.42 -3.63 1.05
F -1.73 -4.34 0.09
F -2.10 -5.10 -0.95
C 1.08 -2.52 0.67
F 1.41 -3.47 1.10
C 1.86 -4.33 0.15
F 2.16 -5.08 -0.85
F 2.40 -1.00 0.58
F 3.48 -1.37 1.01
F 4.31 -1.80 0.01
F 5.05 -2.10 -1.05

Relaxed: C7F4, C5F5, 2 C2F2, 4 F2 (fluorine) and CF
Energy released: 142.8 eV, ±2%

Heated to 2200 K, 1.5 ps at each temperature: C7F4, C5F5, 2 C2F2, CF2, 3 F2 and F

Tree of single atoms of O and Si, Si8O4:

Start (Å):
Si 0.13 0.09 0.03
Si 0.05 1.84 -0.00
Si -0.02 3.52 0.04
Si 0.02 5.45 -0.05
Si -0.06 7.01 0.07
Si 0.00 8.82 0.03
O -3.87 3.82 -0.10
O -1.96 3.17 0.00
O 1.96 3.19 0.10
O 3.82 3.79 -0.09
Si -2.57 7.03 -0.03
Si 2.48 6.85 -0.09

Relaxed: Si8O4
Energy released: 3973 kJ/mol, ±2%

Wheel of single atoms of C and O, C22O5:

Start (Å):
C (4.07, -0.04, 0.01); C (3.74, 1.40, 0.02); C (3.11, 2.62, 0.09); C (2.00, 3.64, 0.00); C (0.69, 4.07, -0.05); C (-0.78, 3.96, -0.06); C (-1.89, 3.62, -0.10); C (-3.00, 2.49, -0.04); C (-3.82, 1.30, 0.03); C (-4.15, -0.10, 0.07); C (-3.69, -1.30, -0.03); C (-3.08, -2.48, 0.17); C (-2.23, -3.66, 0.05); C (-0.76, -3.98, -0.06); C (0.66, -3.96, -0.00); C (2.12, -3.66, -0.03); C (3.07, -2.69, -0.00); C (3.73, -1.48, 0.09); O (-2.64, -0.00, -0.01); O (-1.29, -0.01, -0.05); O (-0.03, -0.06, -0.10); O (1.32, -0.13, 0.05); O (2.71, 0.06, -0.11); C (-0.05, -2.74, 0.05); C (-0.07, -1.42, -0.08); C (0.04, 1.38, 0.10); C (-0.03, 2.75, 0.15)

Relaxed: C22O5
Energy released: 5229 kJ/mol, ±2%